## Acidities (calculated, isolated molecules, 298.15 K, from a machine-learned potential, ±1.9 kJ/mol)

### C#CCC(=O)OO

| ion formed | atom | deprotonation enthalpy (kJ/mol) |
| --- | --- | --- |
| C#C[CH-]C(=O)OO | C | 1426 |
| C#CCC(=O)O[O-] | O | 1456 |
| [C-]#CCC(=O)OO | C | 1545 |

### CC(C)(C)CC(=O)OO

| ion formed | atom | deprotonation enthalpy (kJ/mol) |
| --- | --- | --- |
| CC(C)(C)CC(=O)O[O-] | O | 1483 |
| CC(C)(C)[CH-]C(=O)OO | C | 1500 |

### CC(C)CC(=O)OO

| ion formed | atom | deprotonation enthalpy (kJ/mol) |
| --- | --- | --- |
| CC(C)CC(=O)O[O-] | O | 1483 |
| CC(C)[CH-]C(=O)OO | C | 1504 |

### CN(C)CC(=O)OO

| ion formed | atom | deprotonation enthalpy (kJ/mol) |
| --- | --- | --- |
| CN(C)CC(=O)O[O-] | O | 1475 |
| CN(C)[CH-]C(=O)OO | C | 1498 |

### COC(=O)CC(=O)OO

| ion formed | atom | deprotonation enthalpy (kJ/mol) |
| --- | --- | --- |
| COC(=O)[CH-]C(=O)OO | C | 1408 |
| COC(=O)CC(=O)O[O-] | O | 1439 |

### COCC(=O)OO

| ion formed | atom | deprotonation enthalpy (kJ/mol) |
| --- | --- | --- |
| COCC(=O)O[O-] | O | 1461 |
| CO[CH-]C(=O)OO | C | 1500 |